Calculated conformers of NCN1CC[C@@H](c2ccccc2)C1 (isolated molecules, atoms numbered as in the SMILES, hydrogens last, ±0.004 eV)

conformer: shape, energy above the lowest (eV)
1: H14-N1-C2-N3 51°; N1-C2-N3-C4 -174°; C5-C6-C7-C8 66°, 0.000
2: H14-N1-C2-N3 -67°; N1-C2-N3-C4 69°; C5-C6-C7-C8 53°, 0.017
3: H14-N1-C2-N3 -51°; N1-C2-N3-C4 174°; C5-C6-C7-C8 50°, 0.018
4: H14-N1-C2-N3 -69°; N1-C2-N3-C4 -67°; C5-C6-C7-C8 66°, 0.033
5: H14-N1-C2-N3 61°; N1-C2-N3-C4 -60°; C5-C6-C7-C8 54°, 0.045